Conformers (calculated, gas phase, atoms numbered as in the SMILES, hydrogens last, ±0.4 kJ/mol)

**CC(C)[C@@]1(C(=O)CC(F)F)[C@@H](OCc2cnsc2)C[C@H]1S(N)(=O)=O**

conformer,shape,ΔE (kJ/mol)
1,C1-C2-C4-C5 -170°; C2-C4-C5-O6 118°; C4-C5-C7-C8 163°; C5-C7-C8-F9 173°; C4-C11-O12-C13 -95°,0.00
2,C1-C2-C4-C5 59°; C2-C4-C5-O6 -126°; C4-C5-C7-C8 136°; C5-C7-C8-F9 175°; C4-C11-O12-C13 -160°,3.25
3,C1-C2-C4-C5 -179°; C2-C4-C5-O6 -124°; C4-C5-C7-C8 154°; C5-C7-C8-F9 176°; C4-C11-O12-C13 -156°,6.34
4,C1-C2-C4-C5 -44°; C2-C4-C5-O6 115°; C4-C5-C7-C8 172°; C5-C7-C8-F9 62°; C4-C11-O12-C13 -92°,6.77
5,C1-C2-C4-C5 51°; C2-C4-C5-O6 -172°; C4-C5-C7-C8 146°; C5-C7-C8-F9 -69°; C4-C11-O12-C13 -87°,16.89

**CC(C)[C@]1(C(=O)CC(F)F)[C@@H](OCc2cnsc2)C[C@@H]1S(N)(=O)=O**

conformer,shape,ΔE (kJ/mol)
1,C1-C2-C4-C5 79°; C2-C4-C5-O6 120°; C4-C5-C7-C8 -154°; C5-C7-C8-F9 70°; C4-C11-O12-C13 171°,0.00
2,C1-C2-C4-C5 78°; C2-C4-C5-O6 134°; C4-C5-C7-C8 -173°; C5-C7-C8-F9 168°; C4-C11-O12-C13 178°,1.30
3,C1-C2-C4-C5 -48°; C2-C4-C5-O6 131°; C4-C5-C7-C8 -173°; C5-C7-C8-F9 168°; C4-C11-O12-C13 179°,3.28
4,C1-C2-C4-C5 -54°; C2-C4-C5-O6 -72°; C4-C5-C7-C8 -158°; C5-C7-C8-F9 -173°; C4-C11-O12-C13 -169°,3.77
5,C1-C2-C4-C5 172°; C2-C4-C5-O6 127°; C4-C5-C7-C8 -154°; C5-C7-C8-F9 -85°; C4-C11-O12-C13 180°,11.80